Calculated conformers (isolated molecules, atoms numbered as in the SMILES, hydrogens last, ±0.1 kcal/mol)

O=C(CCO)O/N=C\C1CC1:

conformer,shape,ΔE (kcal/mol)
1,O1-C2-C3-C4 2°; C2-C3-C4-O5 -63°; C3-C4-O5-H16 67°; O1-C2-O6-N7 -178°; C2-O6-N7-C8 -176°; hydrogen bond O5-H···O1 2.16 Å,0.00
2,O1-C2-C3-C4 -13°; C2-C3-C4-O5 65°; C3-C4-O5-H16 -64°; O1-C2-O6-N7 -4°; C2-O6-N7-C8 175°; hydrogen bond O5-H···O1 2.15 Å,0.68
3,O1-C2-C3-C4 -4°; C2-C3-C4-O5 63°; C3-C4-O5-H16 -66°; O1-C2-O6-N7 2°; C2-O6-N7-C8 -173°; hydrogen bond O5-H···O1 2.18 Å,0.69
4,O1-C2-C3-C4 -7°; C2-C3-C4-O5 64°; C3-C4-O5-H16 -65°; O1-C2-O6-N7 -1°; C2-O6-N7-C8 180°; hydrogen bond O5-H···O1 2.17 Å,2.81

O=C(CCO)O/N=C\Cc1ccccc1:

conformer,shape,ΔE (kcal/mol)
1,O1-C2-C3-C4 3°; C2-C3-C4-O5 -63°; C3-C4-O5-H20 67°; O1-C2-O6-N7 -179°; C2-O6-N7-C8 179°; hydrogen bond O5-H···O1 2.18 Å,0.00
2,O1-C2-C3-C4 -1°; C2-C3-C4-O5 63°; C3-C4-O5-H20 -67°; O1-C2-O6-N7 178°; C2-O6-N7-C8 -179°; hydrogen bond O5-H···O1 2.18 Å,0.00
3,O1-C2-C3-C4 -7°; C2-C3-C4-O5 64°; C3-C4-O5-H20 -66°; O1-C2-O6-N7 -3°; C2-O6-N7-C8 175°; hydrogen bond O5-H···O1 2.17 Å,0.71
4,O1-C2-C3-C4 4°; C2-C3-C4-O5 -63°; C3-C4-O5-H20 67°; O1-C2-O6-N7 0°; C2-O6-N7-C8 175°; hydrogen bond O5-H···O1 2.18 Å,0.85
5,O1-C2-C3-C4 1°; C2-C3-C4-O5 -177°; C3-C4-O5-H20 -69°; O1-C2-O6-N7 -179°; C2-O6-N7-C8 177°,3.20

O=C(CCO)O/N=C\c1ccc(C(F)(F)F)cc1:

conformer,shape,ΔE (kcal/mol)
1,O1-C2-C3-C4 -2°; C2-C3-C4-O5 63°; C3-C4-O5-H23 -68°; O1-C2-O6-N7 180°; C2-O6-N7-C8 179°; hydrogen bond O5-H···O1 2.19 Å,0.00
2,O1-C2-C3-C4 -8°; C2-C3-C4-O5 64°; C3-C4-O5-H23 -66°; O1-C2-O6-N7 -3°; C2-O6-N7-C8 177°; hydrogen bond O5-H···O1 2.19 Å,0.92
3,O1-C2-C3-C4 5°; C2-C3-C4-O5 -63°; C3-C4-O5-H23 67°; O1-C2-O6-N7 1°; C2-O6-N7-C8 -177°; hydrogen bond O5-H···O1 2.20 Å,0.92
4,O1-C2-C3-C4 -68°; C2-C3-C4-O5 -63°; C3-C4-O5-H23 167°; O1-C2-O6-N7 -6°; C2-O6-N7-C8 157°,2.49
5,O1-C2-C3-C4 -137°; C2-C3-C4-O5 52°; C3-C4-O5-H23 64°; O1-C2-O6-N7 -8°; C2-O6-N7-C8 160°,2.71

O=C(CCc1ccccc1)O/N=C/CCO:

conformer,shape,ΔE (kcal/mol)
1,O1-C2-C3-C4 38°; C2-C3-C4-C5 69°; C3-C4-C5-C6 -90°; O1-C2-O11-N12 6°; C2-O11-N12-C13 -159°; hydrogen bond O16-H···N12 2.18 Å,0.00
2,O1-C2-C3-C4 -45°; C2-C3-C4-C5 -67°; C3-C4-C5-C6 -86°; O1-C2-O11-N12 3°; C2-O11-N12-C13 -168°; hydrogen bond O16-H···N12 2.18 Å,0.20
3,O1-C2-C3-C4 -9°; C2-C3-C4-C5 177°; C3-C4-C5-C6 86°; O1-C2-O11-N12 -6°; C2-O11-N12-C13 164°; hydrogen bond O16-H···N12 2.18 Å,0.61
4,O1-C2-C3-C4 0°; C2-C3-C4-C5 178°; C3-C4-C5-C6 84°; O1-C2-O11-N12 4°; C2-O11-N12-C13 -166°; hydrogen bond O16-H···N12 2.19 Å,0.61
5,O1-C2-C3-C4 -122°; C2-C3-C4-C5 57°; C3-C4-C5-C6 -96°; O1-C2-O11-N12 8°; C2-O11-N12-C13 -162°; hydrogen bond O16-H···N12 2.20 Å,1.22

O=C(CCc1ccccc1)O/N=C\CCO:

conformer,shape,ΔE (kcal/mol)
1,O1-C2-C3-C4 65°; C2-C3-C4-C5 59°; C3-C4-C5-C6 -100°; O1-C2-O11-N12 4°; C2-O11-N12-C13 -143°,0.00
2,O1-C2-C3-C4 -69°; C2-C3-C4-C5 -59°; C3-C4-C5-C6 -82°; O1-C2-O11-N12 -4°; C2-O11-N12-C13 148°,1.35
3,O1-C2-C3-C4 153°; C2-C3-C4-C5 -59°; C3-C4-C5-C6 168°; O1-C2-O11-N12 11°; C2-O11-N12-C13 -133°,1.41
4,O1-C2-C3-C4 -12°; C2-C3-C4-C5 -75°; C3-C4-C5-C6 -77°; O1-C2-O11-N12 -176°; C2-O11-N12-C13 -177°,2.15
5,O1-C2-C3-C4 -2°; C2-C3-C4-C5 178°; C3-C4-C5-C6 80°; O1-C2-O11-N12 180°; C2-O11-N12-C13 -179°,2.24

O=C(CCc1ccccc1)O/N=C/O:

conformer,shape,ΔE (kcal/mol)
1,O1-C2-C3-C4 50°; C2-C3-C4-C5 65°; C3-C4-C5-C6 -94°; O1-C2-O11-N12 5°; C2-O11-N12-C13 -147°,0.00
2,O1-C2-C3-C4 -41°; C2-C3-C4-C5 -67°; C3-C4-C5-C6 94°; O1-C2-O11-N12 -3°; C2-O11-N12-C13 170°,0.06
3,O1-C2-C3-C4 -35°; C2-C3-C4-C5 -69°; C3-C4-C5-C6 -82°; O1-C2-O11-N12 -3°; C2-O11-N12-C13 171°,0.06
4,O1-C2-C3-C4 1°; C2-C3-C4-C5 180°; C3-C4-C5-C6 89°; O1-C2-O11-N12 0°; C2-O11-N12-C13 179°,0.57
5,O1-C2-C3-C4 -8°; C2-C3-C4-C5 178°; C3-C4-C5-C6 82°; O1-C2-O11-N12 -2°; C2-O11-N12-C13 173°,0.61